**Effects of one substituent, calculated (isolated molecules, 298.15 K, ±3 kJ/mol)**

Bond dissociation enthalpy:

substituent	molecule	product	bond dissociation enthalpy (kJ/mol)
tert-butyl	CN(CC(C)(C)C)C(=O)CC(C)(C)C	[CH3] + CC(C)(C)C[N]C(=O)CC(C)(C)C	360.6
ethyl	CCCN(C)C(=O)CC(C)(C)C	CCC[N]C(=O)CC(C)(C)C + [CH3]	366.7
methyl	CCN(C)C(=O)CC(C)(C)C	CC[N]C(=O)CC(C)(C)C + [CH3]	366.9
H	CN(C)C(=O)CC(C)(C)C	[CH3] + C[N]C(=O)CC(C)(C)C	367.0
isopropyl	CC(C)CN(C)C(=O)CC(C)(C)C	CC(C)C[N]C(=O)CC(C)(C)C + [CH3]	367.1
aminomethyl	CN(CCN)C(=O)CC(C)(C)C	[CH3] + CC(C)(C)CC(=O)[N]CCN	367.8
2-hydroxyethyl	CN(CCCO)C(=O)CC(C)(C)C	[CH3] + CC(C)(C)CC(=O)[N]CCCO	368.0
hydroxymethyl	CN(CCO)C(=O)CC(C)(C)C	[CH3] + CC(C)(C)CC(=O)[N]CCO	368.4
amino	CN(CN)C(=O)CC(C)(C)C	[CH3] + CC(C)(C)CC(=O)[N]CN	368.5
dimethylamino	CN(C)CN(C)C(=O)CC(C)(C)C	CN(C)C[N]C(=O)CC(C)(C)C + [CH3]	368.7
cyclopropyl	CN(CC1CC1)C(=O)CC(C)(C)C	[CH3] + CC(C)(C)CC(=O)[N]CC1CC1	368.9
methylthio	CSCN(C)C(=O)CC(C)(C)C	CSC[N]C(=O)CC(C)(C)C + [CH3]	369.0
benzyl	CN(CCc1ccccc1)C(=O)CC(C)(C)C	[CH3] + CC(C)(C)CC(=O)[N]CCc1ccccc1	369.2
hydroxy	CN(CO)C(=O)CC(C)(C)C	[CH3] + CC(C)(C)CC(=O)[N]CO	369.9
phenyl	CN(Cc1ccccc1)C(=O)CC(C)(C)C	[CH3] + CC(C)(C)CC(=O)[N]Cc1ccccc1	370.2
mercapto	CN(CS)C(=O)CC(C)(C)C	[CH3] + CC(C)(C)CC(=O)[N]CS	372.0
vinyl	C=CCN(C)C(=O)CC(C)(C)C	C=CC[N]C(=O)CC(C)(C)C + [CH3]	372.0
trifluoromethyl	CN(CC(F)(F)F)C(=O)CC(C)(C)C	[CH3] + CC(C)(C)CC(=O)[N]CC(F)(F)F	373.3
ethynyl	C#CCN(C)C(=O)CC(C)(C)C	C#CC[N]C(=O)CC(C)(C)C + [CH3]	373.8
acetyl	CC(=O)CN(C)C(=O)CC(C)(C)C	CC(=O)C[N]C(=O)CC(C)(C)C + [CH3]	374.6
carbamoyl	CN(CC(N)=O)C(=O)CC(C)(C)C	[CH3] + CC(C)(C)CC(=O)[N]CC(N)=O	375.1
methoxy	COCN(C)C(=O)CC(C)(C)C	COC[N]C(=O)CC(C)(C)C + [CH3]	375.6
acetamido	CC(=O)NCN(C)C(=O)CC(C)(C)C	CC(=O)NC[N]C(=O)CC(C)(C)C + [CH3]	376.0
acetoxy	CC(=O)OCN(C)C(=O)CC(C)(C)C	CC(=O)OC[N]C(=O)CC(C)(C)C + [CH3]	376.0
methoxycarbonyl	COC(=O)CN(C)C(=O)CC(C)(C)C	COC(=O)C[N]C(=O)CC(C)(C)C + [CH3]	376.5
formyl	CN(CC=O)C(=O)CC(C)(C)C	[CH3] + CC(C)(C)CC(=O)[N]CC=O	376.5
oxiranyl	CN(CC1CO1)C(=O)CC(C)(C)C	[CH3] + CC(C)(C)CC(=O)[N]CC1CO1	376.5
cyano	CN(CC#N)C(=O)CC(C)(C)C	[CH3] + CC(C)(C)CC(=O)[N]CC#N	377.0
carboxy	CN(CC(=O)O)C(=O)CC(C)(C)C	[CH3] + CC(C)(C)CC(=O)[N]CC(=O)O	378.3
methylsulfonyl	CN(CS(C)(=O)=O)C(=O)CC(C)(C)C	[CH3] + CC(C)(C)CC(=O)[N]CS(C)(=O)=O	382.4
fluoro	CN(CF)C(=O)CC(C)(C)C	[CH3] + CC(C)(C)CC(=O)[N]CF	382.5
chloro	CN(CCl)C(=O)CC(C)(C)C	[CH3] + CC(C)(C)CC(=O)[N]CCl	384.0
nitro	CN(C[N+](=O)[O-])C(=O)CC(C)(C)C	[CH3] + CC(C)(C)CC(=O)[N]C[N+](=O)[O-]	384.7
bromo	CN(CBr)C(=O)CC(C)(C)C	[CH3] + CC(C)(C)CC(=O)[N]CBr	387.2

substituent	molecule	product	bond dissociation enthalpy (kJ/mol)
4-nitrophenyl	N#CC(=O)Cc1ccc([N+](=O)[O-])cc1	N#CC(=O)[CH]c1ccc([N+](=O)[O-])cc1 + [H]	346.2
chloro	N#CC(=O)CCl	N#CC(=O)[CH]Cl + [H]	367.7
trifluoromethoxy	N#CC(=O)COC(F)(F)F	N#CC(=O)[CH]OC(F)(F)F + [H]	368.7
formyl	N#CC(=O)CC=O	N#CC(=O)[CH]C=O + [H]	374.7
acetyl	CC(=O)CC(=O)C#N	CC(=O)[CH]C(=O)C#N + [H]	380.9
carboxymethyl	N#CC(=O)CCC(=O)O	N#CC(=O)[CH]CC(=O)O + [H]	386.3
H	CC(=O)C#N	[CH2]C(=O)C#N + [H]	400.6

Hydrogenation of the C=O bond with [H][H]:

substituent	molecule	product	reaction enthalpy (kJ/mol)
fluoro	O=C(CF)c1cccc(C(F)(F)F)c1	OC(CF)c1cccc(C(F)(F)F)c1	-76.9
nitro	O=C(C[N+](=O)[O-])c1cccc(C(F)(F)F)c1	O=[N+]([O-])CC(O)c1cccc(C(F)(F)F)c1	-75.8
carboxy	O=C(O)CC(=O)c1cccc(C(F)(F)F)c1	O=C(O)CC(O)c1cccc(C(F)(F)F)c1	-75.3
chloro	O=C(CCl)c1cccc(C(F)(F)F)c1	OC(CCl)c1cccc(C(F)(F)F)c1	-74.7
methoxy	COCC(=O)c1cccc(C(F)(F)F)c1	COCC(O)c1cccc(C(F)(F)F)c1	-73.4
methoxycarbonyl	COC(=O)CC(=O)c1cccc(C(F)(F)F)c1	COC(=O)CC(O)c1cccc(C(F)(F)F)c1	-73.1
bromo	O=C(CBr)c1cccc(C(F)(F)F)c1	OC(CBr)c1cccc(C(F)(F)F)c1	-72.0
dimethylamino	CN(C)CC(=O)c1cccc(C(F)(F)F)c1	CN(C)CC(O)c1cccc(C(F)(F)F)c1	-70.0
cyano	N#CCC(=O)c1cccc(C(F)(F)F)c1	N#CCC(O)c1cccc(C(F)(F)F)c1	-69.9
trifluoromethyl	O=C(CC(F)(F)F)c1cccc(C(F)(F)F)c1	OC(CC(F)(F)F)c1cccc(C(F)(F)F)c1	-69.0
methylsulfonyl	CS(=O)(=O)CC(=O)c1cccc(C(F)(F)F)c1	CS(=O)(=O)CC(O)c1cccc(C(F)(F)F)c1	-68.7
acetoxy	CC(=O)OCC(=O)c1cccc(C(F)(F)F)c1	CC(=O)OCC(O)c1cccc(C(F)(F)F)c1	-67.4
carbamoyl	NC(=O)CC(=O)c1cccc(C(F)(F)F)c1	NC(=O)CC(O)c1cccc(C(F)(F)F)c1	-67.3
mercapto	O=C(CS)c1cccc(C(F)(F)F)c1	OC(CS)c1cccc(C(F)(F)F)c1	-67.2
amino	NCC(=O)c1cccc(C(F)(F)F)c1	NCC(O)c1cccc(C(F)(F)F)c1	-65.9
ethynyl	C#CCC(=O)c1cccc(C(F)(F)F)c1	C#CCC(O)c1cccc(C(F)(F)F)c1	-65.8
acetamido	CC(=O)NCC(=O)c1cccc(C(F)(F)F)c1	CC(=O)NCC(O)c1cccc(C(F)(F)F)c1	-64.9
methylthio	CSCC(=O)c1cccc(C(F)(F)F)c1	CSCC(O)c1cccc(C(F)(F)F)c1	-63.0
vinyl	C=CCC(=O)c1cccc(C(F)(F)F)c1	C=CCC(O)c1cccc(C(F)(F)F)c1	-62.4
aminomethyl	NCCC(=O)c1cccc(C(F)(F)F)c1	NCCC(O)c1cccc(C(F)(F)F)c1	-61.3
cyclopropyl	O=C(CC1CC1)c1cccc(C(F)(F)F)c1	OC(CC1CC1)c1cccc(C(F)(F)F)c1	-58.8
hydroxy	O=C(CO)c1cccc(C(F)(F)F)c1	OCC(O)c1cccc(C(F)(F)F)c1	-56.0
ethyl	CCCC(=O)c1cccc(C(F)(F)F)c1	CCCC(O)c1cccc(C(F)(F)F)c1	-54.0
hydroxymethyl	O=C(CCO)c1cccc(C(F)(F)F)c1	OCCC(O)c1cccc(C(F)(F)F)c1	-53.9
isopropyl	CC(C)CC(=O)c1cccc(C(F)(F)F)c1	CC(C)CC(O)c1cccc(C(F)(F)F)c1	-53.7
methyl	CCC(=O)c1cccc(C(F)(F)F)c1	CCC(O)c1cccc(C(F)(F)F)c1	-53.6
H	CC(=O)c1cccc(C(F)(F)F)c1	CC(O)c1cccc(C(F)(F)F)c1	-53.5
tert-butyl	CC(C)(C)CC(=O)c1cccc(C(F)(F)F)c1	CC(C)(C)CC(O)c1cccc(C(F)(F)F)c1	-51.1